**Reaction enthalpies from bond strengths, calculated (isolated molecules, 298.15 K, bond dissociation enthalpies in kcal/mol, ±0.5 kcal/mol)**

C=CCC=NCCC + O (water) -> CCCO (1-propanol) + C=CCC=N: ΔH 10.5 kcal/mol
  broken: C-N in C=CCC=NCCC 75.7, O-H in O (water) 118.6
  formed: C-O in CCCO (1-propanol) 94.0, N-H in C=CCC=N 89.8

C=CCC=NCS + OO (hydrogen peroxide) -> OCC=NCS + C=CO (vinyl alcohol): ΔH -55.0 kcal/mol
  broken: C-C in C=CCC=NCS 88.8, O-O in OO (hydrogen peroxide) 50.1
  formed: C-O in OCC=NCS 84.2, C-O in C=CO (vinyl alcohol) 109.7

C=CCN=CCCC + [H][H] (hydrogen) -> C (methane) + C=CCN=CCC: ΔH -12.7 kcal/mol
  broken: C-C in C=CCN=CCCC 89.6, H-H in [H][H] (hydrogen) 104.1
  formed: C-H in C (methane) 104.7, C-H in C=CCN=CCC 101.7